Geometry, computed (gas phase, Å, at the energy minimum)

C#CC1C=COC=C1, C7H6O:

14
C#CC1C=COC=C1
C 0.312 -0.632 -2.849
C 0.490 -0.232 -1.727
C 0.696 0.251 -0.353
C 0.693 -0.888 0.633
C -0.156 -0.951 1.655
O -1.105 -0.014 1.952
C -1.157 1.056 1.103
C -0.370 1.238 0.047
H 0.149 -0.986 -3.836
H 1.673 0.745 -0.334
H 1.395 -1.697 0.500
H -0.176 -1.761 2.365
H -1.928 1.749 1.399
H -0.515 2.122 -0.555

Rotational constants (GHz): 4.658, 1.590, 1.326

CO[C@]12CCCCC[C@H](B(O)O)[C@H]1CCCOC2, C13H25BO4:

43
CO[C@]12CCCCC[C@H](B(O)O)[C@H]1CCCOC2
C -1.870 2.470 -1.257
O -0.616 1.803 -1.242
C -0.583 0.400 -0.836
C -1.486 0.195 0.376
C -1.373 -1.179 1.052
C -1.108 -1.077 2.549
C 0.082 -0.186 2.905
C 1.333 -0.379 2.036
C 1.518 0.558 0.811
B 1.423 2.079 1.265
O 2.044 2.390 2.447
O 0.854 3.090 0.563
C 0.929 0.144 -0.573
C 1.490 -1.248 -0.941
C 1.324 -1.674 -2.396
C -0.016 -2.351 -2.647
O -1.079 -1.749 -1.928
C -1.118 -0.347 -2.065
H -1.685 3.435 -1.723
H -2.615 1.936 -1.846
H -2.255 2.632 -0.250
H -2.521 0.368 0.075
H -1.244 0.981 1.094
H -0.576 -1.753 0.592
H -2.279 -1.756 0.874
H -0.930 -2.084 2.935
H -1.998 -0.703 3.063
H 0.348 -0.383 3.945
H -0.211 0.866 2.885
H 2.197 -0.187 2.672
H 1.412 -1.427 1.735
H 2.598 0.491 0.611
H 1.980 3.331 2.624
H 0.380 2.741 -0.213
H 1.404 0.821 -1.293
H 1.092 -2.032 -0.297
H 2.558 -1.194 -0.720
H 1.457 -0.812 -3.052
H 2.108 -2.384 -2.666
H -0.249 -2.365 -3.717
H 0.014 -3.381 -2.293
H -0.569 -0.013 -2.948
H -2.164 -0.072 -2.205

Rotational constants (GHz): 0.557, 0.356, 0.321

CO[C@]12CCCCC[C@@H](B(O)O)[C@H]1CCCOC2, C13H25BO4:

43
CO[C@]12CCCCC[C@@H](B(O)O)[C@H]1CCCOC2
C 2.673 0.341 1.160
O 2.018 0.832 0.008
C 1.088 -0.040 -0.662
C 0.682 0.733 -1.930
C -0.436 1.774 -1.922
C -0.386 2.813 -0.793
C -1.592 2.717 0.138
C -1.885 1.294 0.611
C -0.664 0.560 1.213
B -0.995 -0.017 2.649
O -1.680 0.696 3.598
O -0.560 -1.257 3.023
C 0.006 -0.519 0.328
C -1.001 -1.502 -0.294
C -0.449 -2.925 -0.383
C 0.480 -3.183 -1.574
O 1.122 -2.035 -2.094
C 1.872 -1.273 -1.169
H 3.273 -0.547 0.955
H 3.339 1.137 1.484
H 1.982 0.112 1.975
H 1.608 1.220 -2.247
H 0.443 -0.003 -2.695
H -0.388 2.278 -2.889
H -1.403 1.268 -1.915
H -0.347 3.821 -1.207
H 0.533 2.680 -0.224
H -2.479 3.105 -0.369
H -1.425 3.362 1.007
H -2.706 1.341 1.332
H -2.285 0.706 -0.214
H 0.102 1.323 1.412
H -1.964 1.557 3.291
H -0.808 -1.450 3.930
H 0.570 -1.130 1.037
H -1.337 -1.161 -1.276
H -1.883 -1.529 0.349
H -1.273 -3.638 -0.453
H 0.063 -3.144 0.556
H 1.228 -3.937 -1.306
H -0.092 -3.568 -2.416
H 2.196 -1.903 -0.336
H 2.758 -0.908 -1.692

Rotational constants (GHz): 0.502, 0.383, 0.304

CO[C@]12CCCCC[C@@H](B(O)O)[C@@H]1CCCOC2, C13H25BO4:

43
CO[C@]12CCCCC[C@@H](B(O)O)[C@@H]1CCCOC2
C -2.929 0.394 1.667
O -1.955 0.589 0.657
C -0.902 -0.398 0.574
C -0.193 -0.514 1.935
C 1.223 -1.115 1.936
C 2.416 -0.148 1.783
C 2.901 0.204 0.369
C 2.219 1.401 -0.309
C 0.702 1.450 -0.124
B 0.006 2.697 -0.807
O 0.767 3.615 -1.475
O -1.337 2.905 -0.728
C 0.058 0.095 -0.506
C -0.522 0.054 -1.931
C -0.242 -1.274 -2.629
C -0.947 -2.465 -2.008
O -0.735 -2.588 -0.608
C -1.557 -1.738 0.162
H -3.685 1.159 1.516
H -2.505 0.508 2.665
H -3.403 -0.586 1.590
H -0.155 0.475 2.398
H -0.821 -1.125 2.587
H 1.293 -1.915 1.194
H 1.346 -1.602 2.905
H 3.256 -0.620 2.296
H 2.207 0.770 2.342
H 2.824 -0.689 -0.257
H 3.970 0.425 0.421
H 2.644 2.325 0.088
H 2.468 1.395 -1.374
H 0.529 1.611 0.945
H 0.222 4.331 -1.808
H -1.754 2.182 -0.235
H 0.855 -0.646 -0.501
H -0.051 0.844 -2.522
H -1.592 0.275 -1.926
H -0.542 -1.221 -3.679
H 0.836 -1.453 -2.615
H -2.025 -2.406 -2.199
H -0.579 -3.392 -2.446
H -2.471 -1.503 -0.394
H -1.837 -2.304 1.052

Rotational constants (GHz): 0.469, 0.382, 0.346

COC(COC(C)=O)(OC)c1ccc(F)cc1, C12H15FO4:

32
COC(COC(C)=O)(OC)c1ccc(F)cc1
C -0.070 -2.728 1.455
O 0.522 -2.188 0.282
C 0.423 -0.788 0.174
C 1.137 -0.493 -1.148
O 0.990 0.888 -1.471
C 2.076 1.677 -1.349
C 1.713 3.105 -1.622
O 3.174 1.280 -1.057
O 1.013 -0.129 1.260
C 2.359 -0.499 1.549
C -1.022 -0.326 0.111
C -1.917 -1.034 -0.689
C -3.242 -0.633 -0.803
C -3.650 0.490 -0.106
F -4.930 0.886 -0.212
C -2.789 1.216 0.694
C -1.465 0.799 0.798
H 0.378 -2.304 2.354
H -1.145 -2.545 1.476
H 0.118 -3.797 1.421
H 0.656 -1.059 -1.940
H 2.188 -0.761 -1.088
H 1.117 3.174 -2.528
H 2.617 3.697 -1.710
H 1.108 3.477 -0.797
H 2.467 -1.582 1.597
H 3.051 -0.092 0.814
H 2.576 -0.071 2.523
H -1.578 -1.916 -1.216
H -3.950 -1.174 -1.413
H -3.152 2.085 1.221
H -0.774 1.346 1.419

Rotational constants (GHz): 0.660, 0.334, 0.260